Heart of single atoms of Na, Na20, computed:

Start (Å):
Na (-0.07, 2.01, -0.02); Na (0.80, 3.59, -0.04); Na (2.47, 4.56, -0.06); Na (4.38, 4.50, 0.08); Na (5.90, 3.27, 0.03); Na (6.29, 1.50, 0.00); Na (5.76, -0.34, -0.04); Na (4.55, -1.81, -0.01); Na (3.14, -3.14, 0.02); Na (1.72, -4.49, 0.03); Na (0.41, -5.86, -0.01); Na (-1.73, -4.40, -0.04); Na (-3.06, -3.15, -0.07); Na (-4.60, -1.77, -0.07); Na (-5.67, -0.41, -0.05); Na (-6.33, 1.52, 0.05); Na (-5.73, 3.29, -0.03); Na (-4.37, 4.59, 0.04); Na (-2.52, 4.56, -0.03); Na (-0.94, 3.68, 0.10)

Relaxed: Na20
Energy released: 931 kcal/mol, ±2%

Relaxed positions (Å):
Na -0.60 2.33 -0.12
Na 2.21 2.11 -2.42
Na -1.27 5.60 0.86
Na 2.20 4.35 0.49
Na 5.07 2.19 -0.10
Na 2.42 0.66 1.41
Na 3.75 -1.13 -1.41
Na 0.28 -0.83 -1.43
Na 1.48 -4.00 -2.08
Na 1.82 -2.86 1.34
Na 0.67 -6.21 0.46
Na -1.60 -3.40 0.21
Na -0.68 -0.56 2.38
Na -3.89 -1.52 2.59
Na -3.11 -0.17 -0.65
Na -3.31 2.00 2.33
Na -1.30 1.76 -3.43
Na -3.60 3.55 -1.27
Na -0.19 4.96 -2.44
Na 0.07 2.87 3.18

Heated to 2200 K, 1.5 ps at each temperature: Na17 and 3 Na


Snake of single atoms of H, O and S, H4S4O4:

Start (Å):
S (0.11, -0.03, 0.09); O (0.75, 1.16, 0.04); H (1.82, 1.82, 0.02); S (2.83, 0.95, -0.05); O (3.62, -0.28, -0.01); H (4.39, -1.31, -0.04); S (5.56, -1.80, 0.03); O (6.60, -0.74, 0.05); H (7.26, 0.43, 0.03); S (8.09, 1.54, -0.10); O (9.33, 1.87, 0.07); H (10.17, 0.62, 0.05)

Relaxed: H2SO, 2 HSO and SO
Energy released: 15.1 eV, ±2%

Relaxed positions (Å):
S (0.64, -0.28, 0.74); O (0.94, 1.24, 1.23); H (1.89, 1.41, 1.10); S (5.06, 1.91, 0.34); O (3.70, 1.47, 0.75); H (3.29, -0.90, 0.05); S (4.22, -1.82, -0.35); O (5.52, -1.07, -0.38); H (7.92, -0.26, -0.00); S (7.92, 0.53, -1.08); O (9.40, 1.26, -0.87); H (10.05, 0.74, -1.34)

Heated to 2200 K, 1.5 ps at each temperature: HS2O2, H2SO and HSO


Spiral of single atoms of Mg, Mg29:

Start (Å):
Mg -0.63 1.38 -0.12
Mg -2.25 -0.03 0.01
Mg -1.67 -2.27 -0.03
Mg 0.28 -3.54 -0.01
Mg 2.41 -3.05 0.05
Mg 4.07 -1.35 0.00
Mg 4.60 0.99 -0.12
Mg 3.76 3.07 0.04
Mg 2.25 4.84 -0.01
Mg 0.06 5.60 -0.02
Mg -2.29 5.52 0.02
Mg -4.27 4.35 -0.02
Mg -5.95 2.63 0.03
Mg -6.70 0.49 -0.09
Mg -6.69 -1.82 0.12
Mg -6.00 -4.10 -0.04
Mg -4.56 -5.90 -0.12
Mg -2.60 -7.17 -0.06
Mg -0.34 -7.74 -0.11
Mg 1.93 -7.76 0.01
Mg 4.23 -7.00 -0.02
Mg 6.07 -5.82 -0.04
Mg 7.60 -4.09 -0.13
Mg 8.54 -1.94 0.03
Mg 9.02 0.36 -0.03
Mg 8.88 2.74 0.09
Mg 7.97 4.94 -0.00
Mg 6.65 6.72 0.03
Mg 5.03 8.53 -0.03

Relaxed: Mg29
Energy released: 936 kcal/mol, ±2%

Heated to 2200 K, 1.5 ps at each temperature: Mg22 and 7 Mg


Table of single atoms of H, O and S, H8S8O6:

Start (Å):
H -2.71 -1.88 0.14
O -1.43 -1.97 -0.02
H -0.06 -1.72 -0.08
O 1.29 -1.68 0.02
H 2.47 -1.78 -0.11
H 2.68 -0.80 0.03
O 2.68 0.57 -0.02
H 2.76 1.77 0.03
S 1.43 1.81 -0.00
S 0.14 1.82 -0.01
O -1.14 1.75 0.12
S -2.43 1.69 -0.03
H -2.75 0.76 0.03
S -2.63 -0.54 0.06
H -2.71 -1.74 -1.30
S -2.74 -1.77 -2.74
S -2.63 1.79 -1.37
O -2.76 1.74 -2.79
H 2.66 -1.94 -1.51
S 2.76 -1.71 -2.68
S 2.68 1.82 -1.31
O 2.74 1.87 -2.81

Relaxed: H2S3O, H2SO, H2S2, H2O (water), SO2 (sulfur dioxide) and SO
Energy released: 1776 kcal/mol, ±2%